## Computed reaction thermochemistry (gas phase, 298.15 K, ±0.03 eV)

{"reaction": "NC(=O)C1CC(=O)N(Cc2ccccc2)C1 + ClCl → NC(=O)C1CC(=O)N(Cc2ccc(Cl)cc2)C1 + Cl", "type": "chlorination of the aromatic ring", "reaction_enthalpy_ev": -1.256}
{"reaction": "NC(=O)C1CC(=O)N(Cc2ccccc2)C1 + C → CN1CC(C(N)=O)CC1=O + Cc1ccccc1", "type": "exchange of groups with methane", "reaction_enthalpy_ev": 0.229}
{"reaction": "NC(=O)C1CC(=O)N(Cc2ccccc2)C1 + ClCl → NC(=O)C1CN(Cc2ccccc2)C(=O)C1Cl + Cl", "type": "chlorination of a saturated carbon", "reaction_enthalpy_ev": -1.150}
{"reaction": "NC(=O)C1CC(=O)N(Cc2ccccc2)C1 + ClCl → NC(=O)C1CC(=O)N(Cc2cccc(Cl)c2)C1 + Cl", "type": "chlorination of the aromatic ring", "reaction_enthalpy_ev": -1.260}
{"reaction": "NC(=O)C1CC(=O)N(Cl)C1 + C → CC1CC(=O)N(Cl)C1 + NC=O", "type": "exchange of groups with methane", "reaction_enthalpy_ev": 0.298}
{"reaction": "NC(=O)C1CC(=O)N(Cl)C1 + ClCl → NC(=O)C1(Cl)CC(=O)N(Cl)C1 + Cl", "type": "chlorination of a saturated carbon", "reaction_enthalpy_ev": -1.262}
{"reaction": "NC(=O)C1CC(=O)N(Cl)C1 + ClCl → NC(=O)C1CC(=O)N(Cl)C1Cl + Cl", "type": "chlorination of a saturated carbon", "reaction_enthalpy_ev": -1.310}
{"reaction": "NC(=O)C1CC(=O)N(Cl)C1 + O → N + O=C(O)C1CC(=O)N(Cl)C1", "type": "hydrolysis of the C(=O)-N bond", "reaction_enthalpy_ev": 0.071}
{"reaction": "NC(=O)C1CC(=O)N(S)C1 + C → CC1CC(=O)N(S)C1 + NC=O", "type": "exchange of groups with methane", "reaction_enthalpy_ev": 0.315}
{"reaction": "NC(=O)C1CC(=O)N(S)C1 + O → N + O=C(O)C1CC(=O)N(S)C1", "type": "hydrolysis of the C(=O)-N bond", "reaction_enthalpy_ev": 0.067}
{"reaction": "NC(=O)C1CC(=O)N(S)C1 + ClCl → NC(=O)C1CC(=O)N(S)C1Cl + Cl", "type": "chlorination of a saturated carbon", "reaction_enthalpy_ev": -1.371}
{"reaction": "NC(=O)C1CC(=O)N(S)C1 + ClCl → NC(=O)C1(Cl)CC(=O)N(S)C1 + Cl", "type": "chlorination of a saturated carbon", "reaction_enthalpy_ev": -1.293}